**Geometry and vibrations (calculated, gas phase, Å, at the energy minimum)**

CC[C@]1(CSc2cc[nH]n2)[C@H]2[C@@H](C)[C@H](C)CC[C@H]2[C@@H]1S(C)(=O)=O, C17H28N2O2S2:

51
C17H28N2O2S2
O 1.851 -1.371 2.621
C 0.306 0.110 1.032
N -1.612 -3.484 -0.339
H -0.588 -2.202 3.813
C 0.673 1.750 -0.328
C -2.319 1.240 -0.117
C 0.467 -3.081 -0.402
H -1.648 -1.242 2.744
C -2.463 1.245 -2.623
C -0.080 1.600 1.018
C 0.419 1.896 -2.857
H -1.616 -5.457 0.443
H -3.369 0.649 -2.500
H 0.428 2.118 1.828
H 2.532 1.321 2.527
H -0.615 -2.547 2.058
H 1.382 2.580 -0.353
H 2.683 2.625 1.347
S 2.005 -2.300 -0.678
H 0.616 0.875 -3.180
C -1.531 1.036 -1.434
C -0.292 1.943 -1.505
H -1.619 3.045 0.842
H -0.176 2.376 -3.632
H -2.002 1.762 1.963
O 0.438 0.394 3.639
H 3.409 0.964 -0.391
C 0.323 -4.388 0.121
H -0.661 2.970 -1.384
H -1.200 -0.003 -1.465
C 3.032 1.626 1.610
H 3.247 -0.335 0.785
C -1.033 -4.607 0.136
H -2.001 0.956 -3.566
N -0.714 -2.533 -0.681
C 1.408 0.384 -0.040
H 1.374 2.420 -2.802
C 2.833 0.626 0.477
H -2.588 -3.303 -0.480
H 0.536 -0.758 -1.692
H 4.095 1.703 1.833
S 0.626 -0.623 2.638
H 1.102 -5.058 0.435
C -1.548 1.964 0.991
H -0.467 -0.517 0.587
H 2.226 -0.315 -1.902
H -3.231 1.803 -0.328
H -2.649 0.262 0.242
C -0.704 -1.776 2.819
H -2.763 2.293 -2.696
C 1.480 -0.636 -1.174

Vibrational wavenumbers, cm⁻¹: 20, 44, 55, 64, 73, 84, 100, 112, 141, 154, 160, 175, 200, 206, 219, 226, 233, 242, 253, 261, 273, 283, 302, 335, 335, 342, 374, 386, 393, 412, 450, 452, 467, 488, 493, 517, 550, 589, 620, 645, 653, 685, 698, 753, 766, 768, 792, 798, 816, 839, 869, 875, 904, 916, 938, 941, 948, 963, 966, 974, 982, 996, 1004, 1034, 1050, 1055, 1062, 1086, 1099, 1102, 1108, 1125, 1138, 1144, 1160, 1173, 1175, 1186, 1194, 1212, 1235, 1245, 1248, 1254, 1271, 1293, 1295, 1317, 1336, 1342, 1345, 1350, 1354, 1357, 1361, 1372, 1373, 1390, 1391, 1408, 1409, 1412, 1418, 1428, 1432, 1459, 1461, 1465, 1484, 1491, 1494, 1500, 1502, 1506, 1510, 1513, 1519, 1522, 1552, 2972, 3009, 3017, 3022, 3029, 3037, 3044, 3048, 3050, 3053, 3063, 3070, 3075, 3085, 3089, 3094, 3107, 3111, 3114, 3116, 3123, 3137, 3160, 3163, 3170, 3264, 3282, 3691
Zero-point energy: 275.2 kcal/mol
Entropy at 298.15 K (vibrations below 60 cm^-1 counted as 60): 668.9 J/(mol K)
Rotational constants (GHz): 0.273, 0.230, 0.189

CC[C@]1(CSc2cc[nH]n2)[C@@H]2[C@H](C)[C@H](C)CC[C@@H]2[C@@H]1S(C)(=O)=O, C17H28N2O2S2:

51
C17H28N2O2S2
C -2.117 3.028 0.037
H -2.236 1.239 3.851
H -1.500 3.876 0.350
C 3.850 -2.539 -0.006
O 0.932 1.122 -3.272
H 2.583 -0.968 -2.559
C 1.580 -1.335 -2.755
C -3.666 1.255 0.967
H 5.252 -3.115 -1.656
H -1.955 -1.074 1.025
C -0.178 1.088 1.035
N 4.107 -0.322 -0.430
H 0.687 2.581 -0.378
H 3.528 -3.452 0.461
H -4.554 1.825 0.695
C -1.563 0.742 3.151
H 5.417 -0.600 -1.951
C -2.526 2.222 1.276
H -2.265 -2.862 -0.676
C -1.374 -1.070 0.102
H -1.942 -0.505 -0.628
C 0.862 -1.301 1.160
H 1.327 -2.155 -2.088
H -2.932 2.933 2.003
O -0.882 -0.503 -2.814
H -3.921 0.645 1.833
H -0.657 -2.580 -1.299
H -1.935 1.342 -1.294
C 4.717 -2.395 -1.062
H 0.358 -1.595 2.084
H -3.009 3.444 -0.435
H 1.048 -2.212 0.594
C -0.014 1.747 -0.353
H -0.642 0.504 3.687
C -1.267 1.644 1.959
H -0.878 -3.188 0.350
H -3.445 0.585 0.141
H 0.766 1.226 1.567
C 3.499 -1.216 0.351
C -1.335 2.192 -0.974
H -2.029 -0.198 2.861
H -1.131 2.769 -1.876
C -1.271 -2.507 -0.404
C 0.612 0.412 -0.815
H 1.693 0.466 -0.669
C -0.052 -0.342 0.389
H -0.785 2.537 2.375
N 4.844 -1.065 -1.272
S 2.490 -0.678 1.680
S 0.436 -0.004 -2.529
H 1.473 -1.644 -3.793

Vibrational wavenumbers, cm⁻¹: 24, 53, 60, 67, 83, 95, 101, 110, 136, 146, 166, 179, 188, 206, 218, 227, 230, 234, 248, 258, 269, 279, 298, 302, 330, 344, 358, 379, 396, 416, 442, 472, 486, 493, 523, 537, 563, 589, 654, 657, 666, 704, 714, 728, 760, 771, 775, 785, 807, 824, 867, 874, 890, 926, 940, 957, 962, 963, 969, 977, 989, 996, 999, 1012, 1019, 1045, 1062, 1065, 1086, 1095, 1102, 1116, 1142, 1167, 1167, 1172, 1180, 1194, 1196, 1210, 1232, 1249, 1253, 1264, 1284, 1297, 1306, 1323, 1336, 1340, 1344, 1350, 1357, 1364, 1365, 1371, 1373, 1382, 1398, 1407, 1413, 1414, 1421, 1423, 1428, 1450, 1458, 1462, 1482, 1489, 1489, 1500, 1503, 1507, 1512, 1516, 1518, 1520, 1545, 2975, 3002, 3017, 3029, 3042, 3045, 3046, 3049, 3060, 3062, 3067, 3071, 3073, 3076, 3095, 3105, 3109, 3116, 3118, 3121, 3136, 3149, 3164, 3168, 3178, 3262, 3280, 3675
Zero-point energy: 275.4 kcal/mol
Entropy at 298.15 K (vibrations below 60 cm^-1 counted as 60): 668.6 J/(mol K)
Rotational constants (GHz): 0.357, 0.181, 0.152

CC(=O)OC/C=C/CC(N)=O, C7H11NO3:

22
C7H11NO3
H -0.894 1.673 -0.810
H -0.273 2.429 2.641
O 0.211 -1.746 -0.282
C -0.172 -1.597 -1.417
H 0.249 2.818 1.012
H 1.233 -0.269 0.981
H 2.774 -0.065 1.752
H -0.220 -2.810 -3.164
H -2.155 -0.991 0.120
C -1.960 -0.252 -0.655
C 1.519 1.490 2.062
C -0.785 0.953 1.162
C -1.176 0.894 -0.109
H 0.776 -1.371 -3.306
C 0.119 1.999 1.721
C 0.485 -2.175 -2.633
N 1.860 0.288 1.537
H -2.897 0.067 -1.103
O -1.258 -0.883 -1.751
H -1.065 0.143 1.828
H 1.355 -2.748 -2.335
O 2.274 2.151 2.749

Vibrational wavenumbers, cm⁻¹: 24, 44, 54, 74, 92, 113, 172, 225, 276, 345, 353, 404, 410, 485, 511, 557, 587, 617, 664, 709, 804, 857, 887, 925, 974, 1003, 1018, 1060, 1074, 1098, 1113, 1140, 1217, 1278, 1285, 1303, 1329, 1360, 1375, 1402, 1422, 1469, 1480, 1487, 1496, 1636, 1728, 1760, 1784, 3062, 3068, 3078, 3113, 3136, 3143, 3144, 3155, 3183, 3565, 3713
Zero-point energy: 112.7 kcal/mol
Entropy at 298.15 K (vibrations below 60 cm^-1 counted as 60): 464.9 J/(mol K)
Rotational constants (GHz): 2.014, 0.576, 0.477

OC[C@H]1C[N@]1Cl, C3H6ClNO:

12
C3H6ClNO
H 1.179 0.673 -1.626
O 0.477 1.880 -0.094
Cl -2.069 -1.698 -0.793
H -0.431 1.884 -0.413
C 0.249 -0.529 -0.133
H 2.049 0.619 -0.087
H -0.579 0.327 1.738
H 0.596 -1.485 -0.501
H -0.758 -1.498 1.561
C 1.059 0.675 -0.538
N -1.207 -0.303 -0.213
C -0.564 -0.543 1.098

Vibrational wavenumbers, cm⁻¹: 108, 201, 239, 312, 411, 438, 594, 636, 781, 864, 948, 989, 1038, 1089, 1130, 1139, 1154, 1223, 1257, 1374, 1420, 1441, 1494, 1513, 3020, 3100, 3148, 3173, 3250, 3798
Zero-point energy: 59.0 kcal/mol
Entropy at 298.15 K (vibrations below 60 cm^-1 counted as 60): 332.6 J/(mol K)
Rotational constants (GHz): 7.359, 1.566, 1.520

OC[C@H]1C[N@@]1Cl, C3H6ClNO:

12
C3H6ClNO
C 0.128 0.668 0.951
C -0.079 0.441 -0.517
H -0.509 1.280 -1.048
H 1.491 -1.077 -0.677
Cl -0.880 -2.058 0.194
H 0.649 -0.183 1.395
N -0.649 -0.829 -1.033
H 0.752 1.551 1.081
H -1.616 0.135 1.586
O -1.087 0.937 1.619
H 1.024 -0.352 -2.295
C 0.775 -0.512 -1.257

Vibrational wavenumbers, cm⁻¹: 109, 200, 274, 346, 398, 445, 542, 600, 769, 845, 947, 966, 1066, 1087, 1118, 1146, 1170, 1248, 1263, 1357, 1411, 1443, 1497, 1505, 3050, 3108, 3137, 3167, 3235, 3814
Zero-point energy: 59.0 kcal/mol
Entropy at 298.15 K (vibrations below 60 cm^-1 counted as 60): 331.6 J/(mol K)
Rotational constants (GHz): 3.977, 2.572, 1.769

COC(=O)C[C@]1(C(C)(C)C(=O)OC)O[C@@H](N)[C@@H]1N(C)N, C12H23N3O5:

43
C12H23N3O5
H 1.237 0.329 1.756
N 0.015 -2.657 -2.016
C -0.370 -0.295 -1.255
H -0.845 0.477 -3.809
N 0.119 0.866 -1.958
H 0.275 1.632 1.045
C 3.199 2.779 -1.070
H 1.535 -1.304 -1.693
H 0.666 -3.430 -1.990
O 2.093 2.392 -0.253
H -0.654 -1.536 5.004
H -2.983 -1.884 1.546
C 2.009 1.061 -0.045
H -3.188 0.602 1.627
C 0.824 0.721 0.824
O 0.559 -1.615 0.123
H -1.463 2.074 -2.279
H -1.407 -0.537 -1.527
H 0.887 -0.853 4.465
O 2.839 0.286 -0.446
C -0.120 -0.348 0.270
H -2.703 0.699 -0.072
H 3.162 3.861 -1.121
H -1.861 1.652 1.145
C -2.338 0.696 0.952
H -0.856 -2.964 -1.603
H 0.609 1.502 -3.878
H 0.640 -2.621 4.416
C 0.533 -1.528 -1.329
H -1.482 -2.649 0.997
H -0.117 2.813 -1.691
H -2.525 -1.779 -0.147
C 0.161 0.637 -3.393
N -0.694 1.985 -1.616
O -0.316 -1.617 2.956
H 3.100 2.341 -2.061
C 0.168 -1.652 4.302
O -1.131 0.420 3.403
H 4.136 2.446 -0.630
C -2.132 -1.789 0.871
C -0.953 -0.484 2.625
C -1.390 -0.482 1.164
H 0.762 -0.244 -3.609

Vibrational wavenumbers, cm⁻¹: 30, 51, 60, 71, 82, 90, 97, 122, 134, 154, 157, 173, 184, 204, 224, 229, 236, 247, 258, 262, 275, 290, 296, 304, 334, 344, 361, 367, 385, 396, 413, 453, 466, 501, 522, 560, 614, 666, 687, 752, 790, 822, 843, 848, 880, 895, 916, 945, 953, 967, 976, 1012, 1024, 1034, 1048, 1054, 1080, 1097, 1143, 1152, 1171, 1183, 1184, 1186, 1204, 1213, 1223, 1224, 1230, 1245, 1260, 1279, 1293, 1304, 1311, 1334, 1343, 1380, 1396, 1404, 1430, 1450, 1456, 1475, 1476, 1476, 1482, 1492, 1493, 1495, 1496, 1504, 1507, 1508, 1509, 1517, 1659, 1671, 1778, 1795, 2952, 2976, 3040, 3057, 3058, 3059, 3063, 3085, 3103, 3104, 3131, 3137, 3138, 3143, 3148, 3161, 3163, 3171, 3180, 3404, 3516, 3550, 3605
Zero-point energy: 229.5 kcal/mol
Entropy at 298.15 K (vibrations below 60 cm^-1 counted as 60): 648.0 J/(mol K)
Rotational constants (GHz): 0.474, 0.280, 0.243